# Bond dissociation enthalpy by substituent (calculated, gas phase, 298.15 K, from a machine-learned potential, ±0.5 kcal/mol)

| substituent | molecule | product | bond dissociation enthalpy (kcal/mol) |
| --- | --- | --- | --- |
| fluoro | FCOCCl | [CH2]F + [O]CCl | 92.8 |
| difluoromethyl | FC(F)COCCl | [CH2]C(F)F + [O]CCl | 85.4 |
| methylthio | CSCOCCl | [CH2]SC + [O]CCl | 79.5 |
| cyanomethyl | N#CCCOCCl | [CH2]CC#N + [O]CCl | 86.1 |
| formyl | O=CCOCCl | [CH2]C=O + [O]CCl | 76.4 |
| cyclopropyl | ClCOCC1CC1 | [O]CCl + [CH2]C1CC1 | 83.8 |
| methoxy | COCOCCl | [CH2]OC + [O]CCl | 88.5 |
| ethyl | CCCOCCl | [CH2]CC + [O]CCl | 86.6 |

| substituent | molecule | product | bond dissociation enthalpy (kcal/mol) |
| --- | --- | --- | --- |
| dihydroxyboryl | C=CCC(CB(O)O)C(=O)O | C=CC[CH]C(=O)O + [CH2]B(O)O | 81.2 |
| H | C=CCC(C)C(=O)O | C=CC[CH]C(=O)O + [CH3] | 83.5 |
| isopropenyl | C=CCC(CC(=C)C)C(=O)O | C=CC[CH]C(=O)O + [CH2]C(=C)C | 69.9 |
| benzyl | C=CCC(CCc1ccccc1)C(=O)O | C=CC[CH]C(=O)O + [CH2]Cc1ccccc1 | 84.3 |
| silyl | C=CCC(C[SiH3])C(=O)O | C=CC[CH]C(=O)O + [CH2][SiH3] | 79.8 |
| formyl | C=CCC(CC=O)C(=O)O | C=CC[CH]C(=O)O + [CH2]C=O | 76.5 |

| substituent | molecule | product | bond dissociation enthalpy (kcal/mol) |
| --- | --- | --- | --- |
| methylsulfonyl | CS(=O)(=O)c1ccc(Cl)cc1 | CS(=O)(=O)c1c[c]c(Cl)cc1 + [H] | 115.0 |
| methylthio | CSc1ccc(Cl)cc1 | CSc1c[c]c(Cl)cc1 + [H] | 114.3 |
| carbamoyl | NC(=O)c1ccc(Cl)cc1 | NC(=O)c1c[c]c(Cl)cc1 + [H] | 114.6 |
| 2-thienyl | Clc1ccc(-c2cccs2)cc1 (2-(4-chlorophenyl)thiophene) | Clc1[c]cc(-c2cccs2)cc1 + [H] | 114.1 |
| isopropyl | CC(C)c1ccc(Cl)cc1 | CC(C)c1c[c]c(Cl)cc1 + [H] | 114.2 |
| acetyl | CC(=O)c1ccc(Cl)cc1 | CC(=O)c1c[c]c(Cl)cc1 + [H] | 114.5 |
| bromo | Clc1ccc(Br)cc1 | Clc1[c]cc(Br)cc1 + [H] | 114.6 |
| H | Clc1ccccc1 (chlorobenzene) | Clc1[c]cccc1 + [H] | 114.5 |